Enthalpies of isomers (calculated, isolated molecules, 298.15 K)

C5H7OP (±1.4 kJ/mol)

{"isomer": "C[P@@H]c1ccco1", "delta_h_relative_to_the_lowest_isomer_listed_kj_per_mol": 0.0}
{"isomer": "PCc1ccco1", "delta_h_relative_to_the_lowest_isomer_listed_kj_per_mol": 10.9}
{"isomer": "C#CC[P@@H]C(C)=O", "delta_h_relative_to_the_lowest_isomer_listed_kj_per_mol": 122.1}
{"isomer": "CC#CC[P@@H]C=O", "delta_h_relative_to_the_lowest_isomer_listed_kj_per_mol": 138.6}

C8H15PSi (±0.8 kJ/mol)

{"isomer": "CP(C)/C=C/C=C/C=C/[SiH3]", "delta_h_relative_to_the_lowest_isomer_listed_kj_per_mol": 0.0}
{"isomer": "CP(C)/C=C/C=C/C=C\\[SiH3]", "delta_h_relative_to_the_lowest_isomer_listed_kj_per_mol": 6.3}
{"isomer": "CP(C)/C=C/C=C\\C=C\\[SiH3]", "delta_h_relative_to_the_lowest_isomer_listed_kj_per_mol": 6.8}
{"isomer": "CP(C)/C=C/C=C\\C=C/[SiH3]", "delta_h_relative_to_the_lowest_isomer_listed_kj_per_mol": 13.8}

C4H7NO4 (±0.8 kJ/mol)

{"isomer": "O=NO[C@@H]1C[C@H](O)CO1", "delta_h_relative_to_the_lowest_isomer_listed_kj_per_mol": 0.0}
{"isomer": "O=NO[C@@H]1C[C@@H](O)CO1", "delta_h_relative_to_the_lowest_isomer_listed_kj_per_mol": 3.9}

C13H16F3OP (±3 kJ/mol)

{"isomer": "CP(C)C[C@@H](CC=O)c1ccc(C(F)(F)F)cc1", "delta_h_relative_to_the_lowest_isomer_listed_kj_per_mol": 0.0}
{"isomer": "CP(C)c1cc2c(c(C(F)(F)F)c1)CCOCC2", "delta_h_relative_to_the_lowest_isomer_listed_kj_per_mol": 9.9}